**Tautomers (calculated, gas phase, 298.15 K, from a machine-learned potential, ±1.5 kJ/mol)**

tautomer A: tautomer B | ΔH (A to B) (kJ/mol) | ΔG (A to B) (kJ/mol) | B at equilibrium (%)
- C=CCC=N: C=CC=CN | -15 | -13 | >99
- O=C1CC1OC(F)(F)F: OC1=CC1OC(F)(F)F | 44 | 43 | <1
- O=C1CC1OC(F)(F)F: OC1=C(OC(F)(F)F)C1 | 99 | 96 | <1
- COC(CC(=O)O)OC: COC(C=C(O)O)OC | 83 | 85 | <1
- NC(=O)c1nnn[nH]1: N=C(O)c1nn[nH]n1 | 61 | 62 | <1
- NC(=O)c1nnn[nH]1: N=C(O)c1nnn[nH]1 | 54 | 56 | <1
- NC(=O)c1nnn[nH]1: NC(=O)c1nn[nH]n1 | 11 | 10 | 2
- CCC(=O)N(C)CC=O: CCC(=O)N(C)C=CO | 16 | 18 | <1
- CCC(=O)N(C)CC=O: CC=C(O)N(C)CC=O | 103 | 104 | <1
- CCC(=O)N(C)CC=O: CC=C(O)N(C)C=CO | 122 | 123 | <1
- [N-]=[N+]=NC(=O)CCl: [N-]=[N+]=NC(O)=CCl | 65 | 66 | <1
- CC(=O)CCCCC#N: CC(O)=CCCCC#N | 40 | 39 | <1
- CC(=O)CCCCC#N: C=C(O)CCCCC#N | 51 | 51 | <1
- O=C1OCCC1C1CO1: OC1=C(C2CO2)CCO1 | 86 | 85 | <1
- Oc1ccc(Br)nn1: O=c1ccc(Br)n[nH]1 | -21 | -22 | >99
- COCC(=O)C1CO1: COC=C(O)C1CO1 | 25 | 23 | <1
- COCC(=O)C1CO1: COCC(O)=C1CO1 | 80 | 79 | <1
- CC(C)CC=NO: CC(C)CCN=O | 67 | 67 | <1
- CC(=O)CCC1CC1: CC(O)=CCC1CC1 | 45 | 48 | <1
- CC(=O)CCC1CC1: C=C(O)CCC1CC1 | 50 | 52 | <1